Reaction energies (calculated, gas phase, 298.15 K, from a machine-learned potential, ±0.03 eV):

reaction: type | heat of reaction (eV) | ΔG (eV)
CC(=O)COCC(F)(F)F + methylamine, CN = CN=C(C)COCC(F)(F)F + water, O: imine formation with methylamine | -0.067 | -0.024
CC(=O)COCC(F)(F)F + chlorine, ClCl = CC(=O)COC(Cl)C(F)(F)F + hydrogen chloride, Cl: chlorination of a saturated carbon | -1.246 | -1.211
C#CCC=CC(=C)C=C + 1,3-butadiene, C=CC=C = C#CCC=CC(=C)C1CC=CCC1: Diels-Alder reaction with 1,3-butadiene | -1.640 | -0.985
C#CCC=CC(=C)C=C + hydrogen chloride, Cl = C#CCC(Cl)CC(=C)C=C: addition of hydrogen chloride to the C=C bond | -0.653 | -0.167
CN(C)N1CCC(F)C1 + chlorine, ClCl = CN(CCl)N1CCC(F)C1 + hydrogen chloride, Cl: chlorination of a saturated carbon | -1.489 | -1.468
CN(C)N1CCC(F)C1 + chlorine, ClCl = CN(C)N1CC(F)CC1Cl + hydrogen chloride, Cl: chlorination of a saturated carbon | -1.479 | -1.462